Tautomers, computed (isolated molecules, 298.15 K, ±1.4 to 3 kJ/mol):

| tautomer A | tautomer B | ΔH (A to B) (kJ/mol) | ΔG (A to B) (kJ/mol) |
| --- | --- | --- | --- |
| CSCN=C(O)c1cccc(C#N)c1 | CSCNC(=O)c1cccc(C#N)c1 | -44.8 | -46.0 |
| OC(OCC(F)(F)F)=C(O)c1ccccc1 | O=C(OCC(F)(F)F)C(O)c1ccccc1 | -96.6 | -97.1 |
| O=C(c1ccccc1)C(O)OCC(F)(F)F | O=C(OCC(F)(F)F)C(O)c1ccccc1 | -42.0 | -43.0 |
| C=CC1=CSC(=C)N1 | C=Cc1csc(C)n1 | -92.0 | -93.5 |
| CC(=O)N=C1C=CC2=CCC(=O)NC2=C1 | CC(=O)Nc1ccc2ccc(O)nc2c1 | -112.8 | -110.0 |
| C=C(O)N=c1ccc2ccc(O)[nH]c-2c1 | CC(=O)Nc1ccc2ccc(O)nc2c1 | -211.9 | -214.3 |
| CC(O)=Nc1ccc2ccc(O)nc2c1 | CC(=O)Nc1ccc2ccc(O)nc2c1 | -40.3 | -42.4 |
| CC(=O)Nc1ccc2c(c1)=NC(=O)CC=2 | CC(=O)Nc1ccc2ccc(O)nc2c1 | -142.4 | -138.2 |
| N#Cc1nc(C(=N)O)c[nH]1 | N#Cc1nc(C(N)=O)c[nH]1 | -54.9 | -56.4 |
| N#Cc1ncc(C(=N)O)[nH]1 | N#Cc1nc(C(N)=O)c[nH]1 | -61.9 | -62.9 |
| N#CC1=NC(C(N)=O)C=N1 | N#Cc1nc(C(N)=O)c[nH]1 | -94.8 | -94.2 |
| N#Cc1ncc(C(N)=O)[nH]1 | N#Cc1nc(C(N)=O)c[nH]1 | -7.4 | -4.5 |
| C=C(O)Oc1cccnc1Br | CC(=O)Oc1cccnc1Br | -104.7 | -106.6 |
| N=C(O)CC(=O)Br | NC(=O)CC(=O)Br | -52.2 | -53.2 |
| NC(=O)C=C(O)Br | NC(=O)CC(=O)Br | -26.0 | -29.5 |
| NC(O)=CC(=O)Br | NC(=O)CC(=O)Br | -16.9 | -20.1 |
| N=C(O)C=C(O)Br | NC(=O)CC(=O)Br | -82.9 | -88.8 |
| C=C(C)C1=CC(=C2C=CNC=C2)N=N1 | C=C(C)c1cc(-c2ccncc2)[nH]n1 | -107.0 | -107.5 |
| CC(C)=C1C=C(c2ccncc2)N=N1 | C=C(C)c1cc(-c2ccncc2)[nH]n1 | -69.7 | -67.8 |
| C=C(C)c1cc(-c2ccncc2)n[nH]1 | C=C(C)c1cc(-c2ccncc2)[nH]n1 | 2.3 | 1.6 |